Electron affinities of radicals (computed, isolated molecules, 298.15 K, from a machine-learned potential, ±0.6 kcal/mol)

{"radical": "[CH2]C(=O)OCOC(=O)C(N)OC(C)=O", "anion": "[CH2-]C(=O)OCOC(=O)C(N)OC(C)=O", "electron_affinity_kcal_per_mol": 53.7}
{"radical": "CC(=O)OCOC(=O)[C](N)OC(C)=O", "anion": "CC(=O)OCOC(=O)[C-](N)OC(C)=O", "electron_affinity_kcal_per_mol": 35.5}
{"radical": "[CH2]C(=O)OC(N)C(=O)OCOC(C)=O", "anion": "[CH2-]C(=O)OC(N)C(=O)OCOC(C)=O", "electron_affinity_kcal_per_mol": 52.7}
{"radical": "[CH2]C(=O)OCOC(=O)C(N)[N+](=O)[O-]", "anion": "[CH2-]C(=O)OCOC(=O)C(N)[N+](=O)[O-]", "electron_affinity_kcal_per_mol": 60.2}
{"radical": "CC(C)(C)[C](N)C(=O)OCC#N", "anion": "CC(C)(C)[C-](N)C(=O)OCC#N", "electron_affinity_kcal_per_mol": 33.9}
{"radical": "CC(C)(C)C([NH])C(=O)OCC#N", "anion": "CC(C)(C)C([NH-])C(=O)OCC#N", "electron_affinity_kcal_per_mol": 39.8}
{"radical": "CC(C)(C)C(N)C(=O)O[CH]C#N", "anion": "CC(C)(C)C(N)C(=O)O[CH-]C#N", "electron_affinity_kcal_per_mol": 43.4}
{"radical": "CC(C)(C)[C](N)C(=O)OCC(=O)O", "anion": "CC(C)(C)[C-](N)C(=O)OCC(=O)O", "electron_affinity_kcal_per_mol": 45.4}
{"radical": "CC(C)(C)C(N)C(=O)O[CH]C(=O)O", "anion": "CC(C)(C)C(N)C(=O)O[CH-]C(=O)O", "electron_affinity_kcal_per_mol": 46.9}
{"radical": "CC(C)(C)C(N)C(=O)OCC([O])=O", "anion": "CC(C)(C)C(N)C(=O)OCC(=O)[O-]", "electron_affinity_kcal_per_mol": 92.4}
{"radical": "CC(C)(C)[C](N)C(=O)OCCO", "anion": "CC(C)(C)[C-](N)C(=O)OCCO", "electron_affinity_kcal_per_mol": 32.6}
{"radical": "CC(C)(C)C([NH])C(=O)OCCO", "anion": "CC(C)(C)C([NH-])C(=O)OCCO", "electron_affinity_kcal_per_mol": 35.4}
{"radical": "CC(C)(C)C(N)C(=O)OCC[O]", "anion": "CC(C)(C)C(N)C(=O)OCC[O-]", "electron_affinity_kcal_per_mol": 55.3}
{"radical": "CC(C)(C)[C](N)C(=O)OCCc1ccccc1", "anion": "CC(C)(C)[C-](N)C(=O)OCCc1ccccc1", "electron_affinity_kcal_per_mol": 26.7}
{"radical": "CC(C)(C)C([NH])C(=O)OCCc1ccccc1", "anion": "CC(C)(C)C([NH-])C(=O)OCCc1ccccc1", "electron_affinity_kcal_per_mol": 31.7}
{"radical": "CC(C)(C)[C](N)C(=O)OCCl", "anion": "CC(C)(C)[C-](N)C(=O)OCCl", "electron_affinity_kcal_per_mol": 32.9}
{"radical": "CC(C)(C)C([NH])C(=O)OCCl", "anion": "CC(C)(C)C([NH-])C(=O)OCCl", "electron_affinity_kcal_per_mol": 36.7}
{"radical": "CC(C)(C)[C](N)C(=O)OCF", "anion": "CC(C)(C)[C-](N)C(=O)OCF", "electron_affinity_kcal_per_mol": 30.3}
{"radical": "CC(C)(C)C([NH])C(=O)OCF", "anion": "CC(C)(C)C([NH-])C(=O)OCF", "electron_affinity_kcal_per_mol": 35.7}
{"radical": "CC(C)(C)[C](N)C(=O)OCS", "anion": "CC(C)(C)[C-](N)C(=O)OCS", "electron_affinity_kcal_per_mol": 27.8}
{"radical": "CC(C)(C)C([NH])C(=O)OCS", "anion": "CC(C)(C)C([NH-])C(=O)OCS", "electron_affinity_kcal_per_mol": 33.9}
{"radical": "CC(C)(C)C(N)C(=O)OC[S]", "anion": "CC(C)(C)C(N)C(=O)OC[S-]", "electron_affinity_kcal_per_mol": 59.1}
{"radical": "CC(C)(C)[C](N)C(=O)OCS(C)(=O)=O", "anion": "CC(C)(C)[C-](N)C(=O)OCS(C)(=O)=O", "electron_affinity_kcal_per_mol": 39.3}
{"radical": "CC(C)(C)C([NH])C(=O)OCS(C)(=O)=O", "anion": "CC(C)(C)C([NH-])C(=O)OCS(C)(=O)=O", "electron_affinity_kcal_per_mol": 46.0}
{"radical": "CC(C)(C)C(N)C(=O)O[CH]S(C)(=O)=O", "anion": "CC(C)(C)C(N)C(=O)O[CH-]S(C)(=O)=O", "electron_affinity_kcal_per_mol": 53.3}
{"radical": "[CH2]S(=O)(=O)COC(=O)C(N)C(C)(C)C", "anion": "[CH2-]S(=O)(=O)COC(=O)C(N)C(C)(C)C", "electron_affinity_kcal_per_mol": 60.7}
{"radical": "CC(C)(C)[C](N)C(=O)OC[N+](=O)[O-]", "anion": "CC(C)(C)[C-](N)C(=O)OC[N+](=O)[O-]", "electron_affinity_kcal_per_mol": 35.5}
{"radical": "CC(C)(C)C([NH])C(=O)OC[N+](=O)[O-]", "anion": "CC(C)(C)C([NH-])C(=O)OC[N+](=O)[O-]", "electron_affinity_kcal_per_mol": 41.1}
{"radical": "CC(C)(C)[C](N)C(=O)OCc1ccccc1", "anion": "CC(C)(C)[C-](N)C(=O)OCc1ccccc1", "electron_affinity_kcal_per_mol": 26.7}
{"radical": "CC(C)(C)C([NH])C(=O)OCc1ccccc1", "anion": "CC(C)(C)C([NH-])C(=O)OCc1ccccc1", "electron_affinity_kcal_per_mol": 32.7}